Computed effects of one substituent (gas phase, 298.15 K, ±0.4 kcal/mol):

Bond dissociation enthalpy

substituent: molecule, product, bond dissociation enthalpy (kcal/mol)
bromo: CCC(Br)CC=O, CCC(Br)[CH]C=O + [H], 90.6
H: CCCCC=O, CCC[CH]C=O + [H], 90.5
trifluoromethyl: CCC(CC=O)C(F)(F)F, CCC([CH]C=O)C(F)(F)F + [H], 91.2
isopropyl: CCC(CC=O)C(C)C, CCC([CH]C=O)C(C)C + [H], 89.3
silyl: CCC([SiH3])CC=O, CCC([SiH3])[CH]C=O + [H], 86.6
carbamoyl: CCC(CC=O)C(N)=O, CCC([CH]C=O)C(N)=O + [H], 90.1
2-furyl: CCC(CC=O)c1ccco1, CCC([CH]C=O)c1ccco1 + [H], 91.1

Proton affinity

substituent: molecule, product, proton affinity (kcal/mol)
methoxy: COCOCOC, COC[OH+]COC, 193.6
H: COCOC, COC[OH+]C, 191.9
carboxy: COCOCC(=O)O, COC[OH+]CC(=O)O, 192.3
hydroxymethyl: COCOCCO, COC[OH+]CCO, 199.1
mercapto: COCOCS, COC[OH+]CS, 190.8
acetyl: COCOCC(C)=O, COC[OH+]CC(C)=O, 200.8
hydroxy: COCOCO, COC[OH+]CO, 190.6
4-pyridyl: COCOCc1ccncc1, COC[OH+]Cc1ccncc1, 192.2
carboxymethyl: COCOCCC(=O)O, COC[OH+]CCC(=O)O, 204.6
ethynyl: C#CCOCOC, C#CC[OH+]COC, 192.1
cyclopropyl: COCOCC1CC1, COC[OH+]CC1CC1, 199.1
4-nitrophenyl: COCOCc1ccc([N+](=O)[O-])cc1, COC[OH+]Cc1ccc([N+](=O)[O-])cc1, 190.3
benzyl: COCOCCc1ccccc1, COC[OH+]CCc1ccccc1, 203.3
phenyl: COCOCc1ccccc1, COC[OH+]Cc1ccccc1, 198.7
propargyl: C#CCCOCOC, C#CCC[OH+]COC, 197.9
silyl: COCOC[SiH3], COC[OH+]C[SiH3], 193.4
vinyl: C=CCOCOC, C=CC[OH+]COC, 194.9
2-hydroxyethyl: COCOCCCO, COC[OH+]CCCO, 209.2
methylsulfonyl: COCOCS(C)(=O)=O, COC[OH+]CS(C)(=O)=O, 187.3
methyl: CCOCOC, CC[OH+]COC, 194.9

substituent: molecule, product, proton affinity (kcal/mol)
nitro: O=[N+]([O-])N1CCN([N+](=O)[O-])CC1, O=[N+]([O-])N1CC[NH+]([N+](=O)[O-])CC1, 188.0
dimethylamino: CN(C)N1CCN([N+](=O)[O-])CC1, CN(C)[NH+]1CCN([N+](=O)[O-])CC1, 217.8
trifluoromethyl: O=[N+]([O-])N1CCN(C(F)(F)F)CC1, O=[N+]([O-])N1CC[NH+](C(F)(F)F)CC1, 194.7
mercapto: O=[N+]([O-])N1CCN(S)CC1, O=[N+]([O-])N1CC[NH+](S)CC1, 204.3
hydroxy: O=[N+]([O-])N1CCN(O)CC1, O=[N+]([O-])N1CC[NH+](O)CC1, 205.6
bromo: O=[N+]([O-])N1CCN(Br)CC1, O=[N+]([O-])N1CC[NH+](Br)CC1, 204.4
ethyl: CCN1CCN([N+](=O)[O-])CC1, CC[NH+]1CCN([N+](=O)[O-])CC1, 220.7
acetamido: CC(=O)NN1CCN([N+](=O)[O-])CC1, CC(=O)N[NH+]1CCN([N+](=O)[O-])CC1, 214.5
benzyl: O=[N+]([O-])N1CCN(Cc2ccccc2)CC1, O=[N+]([O-])N1CC[NH+](Cc2ccccc2)CC1, 222.9
vinyl: C=CN1CCN([N+](=O)[O-])CC1, C=C[NH+]1CCN([N+](=O)[O-])CC1, 211.4
H: O=[N+]([O-])N1CCNCC1, O=[N+]([O-])N1CC[NH2+]CC1, 213.1
fluoro: O=[N+]([O-])N1CCN(F)CC1, O=[N+]([O-])N1CC[NH+](F)CC1, 198.2
isopropyl: CC(C)N1CCN([N+](=O)[O-])CC1, CC(C)[NH+]1CCN([N+](=O)[O-])CC1, 222.6
chloro: O=[N+]([O-])N1CCN(Cl)CC1, O=[N+]([O-])N1CC[NH+](Cl)CC1, 201.1
phenyl: O=[N+]([O-])N1CCN(c2ccccc2)CC1, O=[N+]([O-])N1CC[NH+](c2ccccc2)CC1, 219.9
aminomethyl: NCN1CCN([N+](=O)[O-])CC1, NC[NH+]1CCN([N+](=O)[O-])CC1, 222.7
acetoxy: CC(=O)ON1CCN([N+](=O)[O-])CC1, CC(=O)O[NH+]1CCN([N+](=O)[O-])CC1, 214.2
ethynyl: C#CN1CCN([N+](=O)[O-])CC1, C#C[NH+]1CCN([N+](=O)[O-])CC1, 200.1
tert-butyl: CC(C)(C)N1CCN([N+](=O)[O-])CC1, CC(C)(C)[NH+]1CCN([N+](=O)[O-])CC1, 225.0
cyano: N#CN1CCN([N+](=O)[O-])CC1, N#C[NH+]1CCN([N+](=O)[O-])CC1, 182.5